## Geometry, computed (isolated molecules, Å, at the energy minimum)

26
C10H14O2
H -1.937 3.736 -0.814
H -0.953 -2.245 1.156
C -0.667 -2.521 0.142
C -1.163 0.367 -1.154
H 1.279 -1.645 0.249
H 1.830 1.465 3.411
H 0.456 2.307 2.692
H -1.561 -2.481 -0.482
H -0.017 -1.963 -2.493
C 1.004 1.367 2.709
C -0.073 -0.161 -0.399
O -0.281 2.023 0.061
H -0.310 -3.550 0.152
C 0.831 -2.007 -1.809
H -1.811 -0.149 -1.842
C 1.522 1.023 1.313
C 0.407 -1.582 -0.404
C -2.138 2.754 -1.273
H 2.214 1.796 0.975
H 1.204 -3.031 -1.804
H 1.612 -1.356 -2.199
C 0.425 0.890 0.320
H 2.077 0.086 1.336
O -3.037 2.595 -2.072
C -1.249 1.689 -0.843
H 0.333 0.591 3.073

Structure: CCc1oc(C=O)cc1C(C)C